A relaxed molecule, calculated positions (bohr). Atoms in the order of the SMILES, hydrogens last

17
C6H8FNO
N -0.488 4.739 -3.085
C -1.344 3.312 -1.669
C -2.288 1.418 0.110
C -0.609 -0.950 0.118
C -0.736 -2.300 -2.400
F -3.219 -2.961 -2.921
C 2.132 -0.348 0.743
C 2.541 0.513 3.423
O 0.898 0.613 5.001
H -4.205 0.906 -0.429
H -2.346 2.243 1.991
H -1.363 -2.204 1.570
H 0.378 -4.032 -2.361
H -0.076 -1.092 -3.936
H 3.332 -2.011 0.467
H 2.895 1.104 -0.518
H 4.500 1.046 3.896

Bonds of each atom but hydrogen, with their lengths:
N1: C2 2.185
C2: N1 2.185, C3 2.765
C3: C2 2.765, C4 2.903, H10 2.056, H11 2.055
C4: C3 2.903, C5 2.860, C7 2.875, H12 2.061
C5: C4 2.860, F6 2.622, H13 2.060, H14 2.063
F6: C5 2.622
C7: C4 2.875, C8 2.844, H15 2.069, H16 2.069
C8: C7 2.844, O9 2.280, H17 2.085
O9: C8 2.280

Double bond: C8=O9
Triple bond: N1#C2

C4 [C@@H]: H12, C5, C7 clockwise seen from C3

SMILES: N#CC[C@@H](CF)CC=O